Calculated bond lengths and angles of CS(=O)(=O)CSC(=O)CC(F)F (isolated molecules, atoms numbered as in the SMILES, hydrogens last)

bond	length (Å)
C1-S2	1.763
S2=O3	1.432
S2=O4	1.431
S2-C5	1.790
C5-S6	1.790
S6-C7	1.768
C7=O8	1.207
C7-C9	1.512
C9-C10	1.509
C10-F11	1.354
C10-F12	1.360

angle	value (degrees)
C1-S2-O3	108.7
C1-S2-O4	108.7
C1-S2-C5	104.4
O3-S2-O4	120.4
O3-S2-C5	105.6
O4-S2-C5	107.9
S2-C5-S6	114.2
C5-S6-C7	99.0
S6-C7-O8	124.3
S6-C7-C9	113.2
O8-C7-C9	122.5
C7-C9-C10	109.7
C9-C10-F11	109.5
C9-C10-F12	109.2